**Binding of pairs of molecules (calculated, isolated molecules, best geometry found, against the relaxed molecules far apart, machine-learned potential, ±0.1 kcal/mol)**

{"pair": "[SiH4] with FF", "energy_gained_on_contact_kcal_per_mol": 0.6}
{"pair": "F with CCCC", "energy_gained_on_contact_kcal_per_mol": 2.0}
{"pair": "CC=O with C1CCCC1", "energy_gained_on_contact_kcal_per_mol": 2.2}
{"pair": "C#CCCSC with S", "energy_gained_on_contact_kcal_per_mol": 3.4}
{"pair": "N#CCC1=CC1 with FC(F)F", "energy_gained_on_contact_kcal_per_mol": 4.3}
{"pair": "Brc1ccno1 with COC=O", "energy_gained_on_contact_kcal_per_mol": 4.8}
{"pair": "C=CCN=C=S with Cc1ccccc1", "energy_gained_on_contact_kcal_per_mol": 5.8}
{"pair": "NC(=S)N[SiH3] with CF", "energy_gained_on_contact_kcal_per_mol": 6.0}
{"pair": "CC(=N)P(C)C with C=O", "energy_gained_on_contact_kcal_per_mol": 6.2}
{"pair": "OB(O)CF with CNC(C)=O", "energy_gained_on_contact_kcal_per_mol": 8.2}
{"pair": "N with OO", "energy_gained_on_contact_kcal_per_mol": 8.7}
{"pair": "CC(=O)/C=C/F with O=c1cc[nH]c(=O)[nH]1", "energy_gained_on_contact_kcal_per_mol": 11.1}

7
[SiH4] and FF, energy gained on contact 0.6 kcal/mol
Si 0.6586 0.5267 0.6021
H -0.0592 1.5788 -0.1397
H 1.7315 1.1400 1.4044
H 1.2436 -0.4340 -0.3492
H -0.2816 -0.1739 1.4936
F -1.8381 -0.6591 -1.3418
F -1.4547 -1.9786 -1.6695

16
F and CCCC, energy gained on contact 2.0 kcal/mol
F -0.5193 2.8878 1.8655
H -0.3750 2.1256 1.3701
C 1.5697 0.8048 -0.6607
C 0.2755 0.3365 -0.0121
C -0.1447 -1.0597 -0.4510
C -1.4436 -1.5106 0.1994
H 1.4687 0.8320 -1.7452
H 2.3873 0.1257 -0.4192
H 1.8524 1.8016 -0.3253
H -0.5349 1.0309 -0.2621
H 0.3916 0.3306 1.0781
H -0.2479 -1.0723 -1.5382
H 0.6561 -1.7621 -0.2083
H -1.3487 -1.5259 1.2856
H -2.2609 -0.8344 -0.0521
H -1.7262 -2.5106 -0.1244

22
CC=O and C1CCCC1, energy gained on contact 2.2 kcal/mol
C 2.7911 0.9131 1.5709
C 2.1871 0.9399 0.2019
O 1.4944 1.8337 -0.2209
H 3.8726 0.7998 1.4890
H 2.4188 0.0390 2.1073
H 2.5457 1.8192 2.1160
H 2.4060 0.0623 -0.4339
C -1.5474 0.4460 0.4270
C -0.8993 -0.9328 0.6959
C -0.9194 -1.6650 -0.6511
C -0.8039 -0.5365 -1.6722
C -1.7305 0.5373 -1.1017
H -0.9026 1.2482 0.7810
H -2.5003 0.5462 0.9445
H -1.4123 -1.4897 1.4785
H 0.1334 -0.8037 1.0259
H -0.1326 -2.4140 -0.7374
H -1.8760 -2.1757 -0.7836
H -1.0757 -0.8414 -2.6820
H 0.2202 -0.1588 -1.7002
H -2.7619 0.3017 -1.3700
H -1.5075 1.5311 -1.4850